## Enthalpies of isomers (computed, gas phase, 298.15 K)

### C12H11FO (±0.03 eV)

isomer	relative enthalpy (eV)
OCCc1ccc2c(F)cccc2c1	0.000
OCCc1ccc(F)c2ccccc12	0.049

### C13H16ClNO (±0.011 eV)

isomer	relative enthalpy (eV)
CC(=O)[C@@H]1[C@@H](Cc2ccccc2)CN[C@H]1Cl	0.000
CC(=O)[C@@H]1[C@@H](Cc2ccccc2)CN[C@@H]1Cl	0.020
CC(=O)[C@@H]1[C@H](Cc2ccccc2)CN[C@H]1Cl	0.106
CC(=O)[C@@H]1[C@H](Cc2ccccc2)CN[C@@H]1Cl	0.187

### C7H12O3Si (±0.009 eV)

isomer	relative enthalpy (eV)
CC(=O)CC(=O)/C=C/[C@@H](O)[SiH3]	0.000
CC(=O)CC(=O)/C=C\[C@@H](O)[SiH3]	0.022

### C5H6N2O2 (±0.008 eV)

isomer	relative enthalpy (eV)
C#C/C(C[N+](=O)[O-])=N\C	0.000
C#C/C(C[N+](=O)[O-])=N/C	0.226

### C5H12N2O2S (±0.02 eV)

isomer	relative enthalpy (eV)
CS[C@@H](N)C(=O)NCCO	0.000
CC(C)NC(=O)N[S@@](C)=O	0.124
C[S@@](=O)[C@@H](CN)CC(N)=O	0.287
CO[C@@H](N)C(=O)NCSC	0.341
COCCNC(=O)[C@@H](N)S	0.416
CN(C)COC(=O)[C@@H](N)S	0.481
CS(=O)(=O)[C@@H]1CC[C@H](N)N1	0.519
CS(=O)(=O)[C@@H]1CCN[C@H]1N	0.590
CS[C@@H](NN(C)C)C(=O)O	1.203
CS(=O)(=O)[C@@H]1CCN(N)C1	1.604
ON[C@@H]1C[C@H](O)NC[C@H]1S	1.714
CN(C)[C@@H](C[S@](C)=O)N=O	3.801

### C4H9NO5S2 (±0.02 eV)

isomer	relative enthalpy (eV)
CS(=O)(=O)CS(=O)(=O)NCC=O	0.000
CS(=O)(=O)CNS(=O)(=O)CC=O	0.002

### C8H10N2 (±0.02 eV)

isomer	relative enthalpy (eV)
N/C=C\c1ccc(N)cc1	0.000
N/C=N/Cc1ccccc1	0.017
C/N=C/c1ccc(N)cc1	0.059
CC/N=C/c1ccncc1	0.369
C=NCc1ccc(N)cc1	0.429
C/C=N/Cc1ccncc1	0.453
C=CC(C=C)N/C=C\C#N	1.758
C#CCN(C)/C=C/CC#N	2.738

### C11H14 (±0.009 eV)

isomer	relative enthalpy (eV)
CCC/C=C/c1ccccc1	0.000
CCC/C=C\c1ccccc1	0.080